**Computed heats of reaction (gas phase, 298.15 K, ±4 kJ/mol)**

reaction: type; heat of reaction (kJ/mol); Gibbs energy of reaction (kJ/mol)
CSC(CC(C)(C)C)C(=O)NCC(=O)O + methylamine (CN) ⇌ CNC(=O)CNC(=O)C(CC(C)(C)C)SC + water (O): condensation of the acid with methylamine; -32; -30
CSC(CC(C)=O)C(=O)NCS(C)(=O)=O + chlorine (ClCl) ⇌ CSC(Cl)(CC(C)=O)C(=O)NCS(C)(=O)=O + hydrogen chloride (Cl): chlorination of a saturated carbon; -104; -99
CSC(CC(C)C)C(=O)NCS(C)(=O)=O + chlorine (ClCl) ⇌ CSC(Cl)(CC(C)C)C(=O)NCS(C)(=O)=O + hydrogen chloride (Cl): chlorination of a saturated carbon; -107; -102
CSC(CCO)C(=O)NCC(F)(F)F + hydrogen peroxide (OO) ⇌ CS(=O)C(CCO)C(=O)NCC(F)(F)F + water (O): oxidation of the sulfur atom with hydrogen peroxide; -214; -209
CSC(CNC(C)=O)C(=O)NCS + chlorine (ClCl) ⇌ CSC(CNC(=O)CCl)C(=O)NCS + hydrogen chloride (Cl): chlorination of a saturated carbon; -105; -101
CSC(CO)C(=O)NCC(C)C ⇌ CSC(C=O)C(=O)NCC(C)C + hydrogen ([H][H]): loss of hydrogen from the alcohol; 87; 50